Geometry (computed, isolated molecules, Å, at the energy minimum):

23
C7H11NO4
H 2.9192 -3.3721 0.4584
H -1.5830 -0.9152 -1.0940
C -1.9303 -0.4472 1.3798
N -0.1932 -0.2148 -2.4498
C 2.5102 -2.3954 0.3847
C 1.5067 0.0636 0.1961
C -0.0163 0.0690 0.0240
O -0.5154 -0.4166 1.2424
H -0.0099 -1.7838 -1.0833
H -0.8081 3.2129 0.3957
H -2.3897 0.4392 0.9442
C -0.1574 2.3758 0.6265
H -0.3168 2.0623 1.6584
O 0.9869 -0.0927 -2.7445
O -1.1326 0.1066 -3.1569
O -0.5086 1.3426 -0.2830
C 2.0585 -1.2813 0.3084
H -2.1274 -0.4717 2.4469
H -2.3560 -1.3421 0.9244
C -0.5052 -0.8179 -1.1238
H 0.8795 2.6842 0.4932
H 1.9551 0.5753 -0.6530
H 1.7339 0.6192 1.1050

Structure: C#CCC(C[N+](=O)[O-])(OC)OC

16
C4H3F3N4O2
C -0.6178 0.8223 -0.6930
O -2.2555 0.2696 0.7698
F 0.9943 -2.1853 2.3766
N -0.1456 1.6466 -1.6452
H 0.8824 -2.1939 -0.2205
F 2.3030 -0.7748 1.4066
C 0.3293 -1.3995 0.2749
C 0.2886 -0.2051 -0.6078
C 1.0251 -1.1100 1.5863
F 0.4383 -0.1059 2.2460
H -0.6751 -1.7413 0.5099
N -1.8534 1.0969 -0.0307
H -0.5555 2.5059 -1.9738
N 0.9930 1.1746 -2.1431
O -2.4132 2.1439 -0.3350
N 1.2621 0.0562 -1.5210

Structure: O=[N+]([O-])c1[nH]nnc1CC(F)(F)F